**Bond dissociation enthalpy by substituent (computed, gas phase, 298.15 K, ±1.8 kJ/mol)**

substituent,molecule,product,bond dissociation enthalpy (kJ/mol)
vinyl,C=CCC(=O)CO,[CH2]C=C + O=[C]CO,299.0
4-fluorophenyl,O=C(CO)Cc1ccc(F)cc1,O=[C]CO + [CH2]c1ccc(F)cc1,310.0
ethynyl,C#CCC(=O)CO,C#C[CH2] + O=[C]CO,310.1
formyl,O=CCC(=O)CO,[CH2]C=O + O=[C]CO,324.3
amino,NCC(=O)CO,[CH2]N + O=[C]CO,332.6
acetyl,CC(=O)CC(=O)CO,[CH2]C(C)=O + O=[C]CO,333.2
nitro,O=C(CO)C[N+](=O)[O-],O=[C]CO + [CH2][N+](=O)[O-],339.7
bromo,O=C(CO)CBr,O=[C]CO + [CH2]Br,347.2
carbamoyl,NC(=O)CC(=O)CO,[CH2]C(N)=O + O=[C]CO,350.3
oxiranyl,O=C(CO)CC1CO1,O=[C]CO + [CH2]C1CO1,350.4
acetoxy,CC(=O)OCC(=O)CO,[CH2]OC(C)=O + O=[C]CO,350.6
trifluoromethyl,O=C(CO)CC(F)(F)F,O=[C]CO + [CH2]C(F)(F)F,357.0
silyl,O=C(CO)C[SiH3],O=[C]CO + [CH2][SiH3],359.6
methyl,CCC(=O)CO,[CH2]C + O=[C]CO,362.4
ethyl,CCCC(=O)CO,[CH2]CC + O=[C]CO,363.6
isopropyl,CC(C)CC(=O)CO,[CH2]C(C)C + O=[C]CO,364.9
dihydroxyboryl,O=C(CO)CB(O)O,O=[C]CO + [CH2]B(O)O,365.6
methylsulfinyl,CS(=O)CC(=O)CO,[CH2]S(C)=O + O=[C]CO,366.8
aminomethyl,NCCC(=O)CO,[CH2]CN + O=[C]CO,369.4
hydroxymethyl,O=C(CO)CCO,O=[C]CO + [CH2]CO,370.9

substituent,molecule,product,bond dissociation enthalpy (kJ/mol)
phenyl,Brc1cc(-c2ccccc2)on1,Brc1[c]c(-c2ccccc2)on1 + [H],511.2
methylsulfonyl,CS(=O)(=O)c1cc(Br)no1,CS(=O)(=O)c1[c]c(Br)no1 + [H],512.0
isopropyl,CC(C)c1cc(Br)no1,CC(C)c1[c]c(Br)no1 + [H],512.1
ethyl,CCc1cc(Br)no1,CCc1[c]c(Br)no1 + [H],512.2
vinyl,C=Cc1cc(Br)no1,C=Cc1[c]c(Br)no1 + [H],512.6
dimethylamino,CN(C)c1cc(Br)no1,CN(C)c1[c]c(Br)no1 + [H],512.7
cyclopropyl,Brc1cc(C2CC2)on1,Brc1[c]c(C2CC2)on1 + [H],512.9
H,Brc1ccon1,Brc1[c]con1 + [H],513.5
methoxy,COc1cc(Br)no1,COc1[c]c(Br)no1 + [H],514.5
amino,Nc1cc(Br)no1,Nc1[c]c(Br)no1 + [H],514.7
ethynyl,C#Cc1cc(Br)no1,C#Cc1[c]c(Br)no1 + [H],515.0
methylthio,CSc1cc(Br)no1,CSc1[c]c(Br)no1 + [H],515.1
acetoxy,CC(=O)Oc1cc(Br)no1,CC(=O)Oc1[c]c(Br)no1 + [H],515.7
bromo,Brc1cc(Br)on1,Brc1[c]c(Br)on1 + [H],517.0
formyl,O=Cc1cc(Br)no1,O=Cc1[c]c(Br)no1 + [H],517.4
chloro,Clc1cc(Br)no1,Clc1[c]c(Br)no1 + [H],517.4
carboxy,O=C(O)c1cc(Br)no1,O=C(O)c1[c]c(Br)no1 + [H],517.4
trifluoromethyl,FC(F)(F)c1cc(Br)no1,FC(F)(F)c1[c]c(Br)no1 + [H],517.6
carbamoyl,NC(=O)c1cc(Br)no1,NC(=O)c1[c]c(Br)no1 + [H],518.5
fluoro,Fc1cc(Br)no1,Fc1[c]c(Br)no1 + [H],519.6